A relaxed molecule, computed positions (Å). Atoms in the order of the SMILES, hydrogens last

# O=C/C=N/Cc1ccc(F)cc1

Bonds of each atom but hydrogen, with their lengths:
O1: C2 1.208
C2: O1 1.208, C3 1.485, H13 1.101
C3: C2 1.485, N4 1.269, H14 1.094
N4: C3 1.269, C5 1.455
C5: N4 1.455, C6 1.507, H15 1.092, H16 1.096
C6: C5 1.507, C7 1.396, C12 1.390
C7: C6 1.396, C8 1.388, H17 1.081
C8: C7 1.388, C9 1.385, H18 1.079
C9: C8 1.385, F10 1.343, C11 1.380
F10: C9 1.343
C11: C9 1.380, C12 1.393, H19 1.079
C12: C6 1.390, C11 1.393, H20 1.082

Double bonds: O1=C2, C3=N4
Aromatic bonds: C6:C7, C6:C12, C7:C8, C8:C9, C9:C11, C11:C12

C3=N4 E: C2 and C5 on opposite sides

atom x y z
O1 2.694 1.228 4.007
C2 2.553 1.095 2.815
C3 1.715 0.020 2.225
N4 1.633 -0.053 0.961
C5 0.803 -1.110 0.403
C6 -0.253 -0.527 -0.501
C7 0.103 0.352 -1.525
C8 -0.861 0.888 -2.367
C9 -2.184 0.530 -2.169
F10 -3.120 1.045 -2.983
C11 -2.574 -0.332 -1.164
C12 -1.592 -0.856 -0.327
H13 3.034 1.760 2.081
H14 1.209 -0.656 2.921
H15 1.466 -1.756 -0.176
H16 0.332 -1.719 1.183
H17 1.141 0.626 -1.651
H18 -0.603 1.570 -3.163
H19 -3.617 -0.578 -1.041
H20 -1.881 -1.528 0.470